Distorted molecules: computed positions (Å) and forces (meV/Å, ±9); atoms in the order of the SMILES, hydrogens last

CC/C=N\C(=O)CNC(C)=O

Energy above the relaxed shape: 2897 meV

Positions:
C1 0.146 2.974 -0.916
C2 1.117 2.001 -0.176
C3 0.784 2.054 1.329
N4 -0.050 1.280 1.936
C5 -0.665 0.147 1.159
O6 -1.636 0.366 0.604
C7 -0.056 -1.041 1.600
N8 -0.487 -2.142 0.830
C9 -0.096 -2.181 -0.529
C10 -0.673 -3.103 -1.523
O11 0.808 -1.450 -0.780
H12 0.379 3.064 -2.060
H13 -0.972 2.586 -1.036
H14 0.235 4.156 -0.705
H15 0.778 0.997 -0.556
H16 2.169 2.485 -0.313
H17 1.183 2.970 1.823
H18 1.138 -1.055 1.617
H19 -0.352 -1.504 2.587
H20 -1.408 -2.526 0.832
H21 0.086 -3.713 -1.964
H22 -1.414 -3.737 -1.026
H23 -1.127 -2.458 -2.143

Forces:
C1 -1361 1972 -2939
C2 -730 1397 383
C3 -754 176 -694
N4 998 91 -1191
C5 4357 4814 5113
O6 -5032 -59 -3761
C7 3023 -5103 1800
N8 -615 -2849 -4088
C9 725 39 3119
C10 30 -2078 3273
O11 2099 1720 -1864
H12 222 -668 1833
H13 2253 998 1139
H14 -496 -2795 421
H15 1627 740 88
H16 -1549 -1804 -91
H17 -311 -866 130
H18 -2720 469 -186
H19 214 1992 -190
H20 -691 215 1337
H21 388 -76 -397
H22 -4 -69 -365
H23 -1673 1748 -2869

Bond to hydrogen, length, relaxed length, force on H away from its neighbour:
C1–H12 1.171 1.088 -1798
C1–H13 1.189 1.087 -2558
C1–H14 1.204 1.091 -2707
C2–H15 1.126 1.089 -1180
C2–H16 1.166 1.091 -2136
C3–H17 1.115 1.090 -765
C7–H18 1.194 1.087 -2728
C7–H19 1.130 1.090 -1039
N8–H20 0.998 1.004 558
C10–H21 1.069 1.087 483
C10–H22 1.095 1.087 -123
C10–H23 1.003 1.089 3654

Fc1ccc([C@H]2CC[C@@H](S)C2)cc1

Energy above the relaxed shape: 8246 meV

Positions:
F1 -3.178 -3.545 1.658
C2 -2.267 -2.538 1.077
C3 -1.943 -1.647 1.795
C4 -0.970 -0.640 1.169
C5 -0.437 -0.818 -0.096
C6 0.424 0.013 -0.829
C7 -0.114 1.382 -0.990
C8 1.131 2.322 -1.012
C9 2.014 1.863 -0.073
S10 1.603 2.532 1.531
C11 1.684 0.197 -0.032
C12 -1.007 -2.014 -0.823
C13 -1.878 -3.043 -0.128
H14 -2.191 -1.420 2.739
H15 -0.650 0.196 1.690
H16 0.673 -0.446 -1.774
H17 -0.879 1.769 -0.129
H18 -0.731 1.507 -1.961
H19 0.844 3.484 -0.961
H20 1.591 2.136 -2.080
H21 3.086 1.967 -0.237
H22 1.614 3.642 1.376
H23 1.717 -0.058 0.801
H24 2.536 -0.374 -0.581
H25 -0.780 -2.214 -1.901
H26 -2.093 -3.738 -0.561

Forces:
F1 788 1389 -228
C2 -5921 -13537 -4723
C3 7099 12423 2646
C4 -1192 -2866 -430
C5 -5170 -5632 -115
C6 1550 1255 232
C7 -3051 3785 -526
C8 -3522 3068 -6594
C9 3069 -3724 3487
S10 -270 -10692 3233
C11 3480 5401 -13800
C12 -856 -1679 1775
C13 8061 18818 4629
H14 -1270 289 3037
H15 326 1380 1403
H16 -84 102 -328
H17 1946 -1330 -1758
H18 942 -208 1487
H19 621 -2561 -155
H20 -708 584 1661
H21 -179 266 -215
H22 267 10170 -2065
H23 -133 -4250 13311
H24 -1111 1178 953
H25 139 321 1146
H26 -4823 -13951 -8063

Bond to hydrogen, length, relaxed length, force on H away from its neighbour:
C3–H14 1.002 1.079 3241
C4–H15 1.036 1.083 1920
C6–H16 1.080 1.092 224
C7–H17 1.215 1.090 -2895
C7–H18 1.157 1.088 -1772
C8–H19 1.198 1.089 -2639
C8–H20 1.178 1.093 -1875
C9–H21 1.089 1.087 -118
S10–H22 1.121 1.338 10360
C11–H23 0.872 1.090 13957
C11–H24 1.163 1.090 -1842
C12–H25 1.120 1.082 -1133
C13–H26 0.847 1.079 16801